## Bonds broken and formed (calculated, isolated molecules, 298.15 K, bond dissociation enthalpies in kcal/mol, ±0.5 kcal/mol)

C=CC(C)F + chloromethane, CCl -> C=CC(C)(C)F + hydrogen chloride, Cl; broken C-H in C=CC(C)F 82.9, C-Cl in chloromethane, CCl 83.6; formed C-C in C=CC(C)(C)F 75.9, H-Cl in hydrogen chloride, Cl 103.0; ΔH 166.5 - 178.9 = -12.4 kcal/mol

C=CCC(F)c1ccc(Cl)cc1 + water, O -> vinyl alcohol, C=CO + CC(F)c1ccc(Cl)cc1; broken C-C in C=CCC(F)c1ccc(Cl)cc1 102.1, O-H in water, O 118.6; formed C-O in vinyl alcohol, C=CO 109.7, C-H in CC(F)c1ccc(Cl)cc1 103.5; ΔH 220.7 - 213.2 = 7.5 kcal/mol